Reaction thermochemistry (computed, isolated molecules, 298.15 K, ±0.4 to 0.9 kcal/mol):

reaction: ΔH (kcal/mol) | ΔG (kcal/mol)
- CC(F)Cl + Br → CC(F)Br + Cl: -0.6 | -0.6
- CC(N)F + Br → CC(F)Br + N: 5.2 | 4.4
- FC(Br)CCl + Cl → CC(F)Br + ClCl: 25.3 | 24.9
- CC(F)(Cl)Br + Cl → CC(F)Br + ClCl: 27.1 | 26.3
- CC(N)CO + CCOC(C)=O → CC(=O)OCCC(N)CO + C: -2.1 | 0.8
- CC(=O)OCCC(N)C=O + [H][H] → CC(=O)OCCC(N)CO: -19.0 | -9.1
- C=C(N)CCOC(C)=O + O → CC(=O)OCCC(N)CO: -3.9 | 7.8
- CC(=O)O + NC(CO)CCO → CC(=O)OCCC(N)CO + O: -3.0 | -2.3
- CC(=O)CCC1CC1C → CC(=O)CC1C2C(C)C12 + [H][H]: 46.3 | 38.1
- CN=C(C)CC1C2C(C)C12 + O → CC(=O)CC1C2C(C)C12 + CN: 0.3 | -0.9
- CC(=O)CC1C2C(C)C12Cl + Cl → CC(=O)CC1C2C(C)C12 + ClCl: 27.9 | 27.3
- CC(O)CC1C2C(C)C12 → CC(=O)CC1C2C(C)C12 + [H][H]: 14.3 | 5.1
- CS(=O)(=O)c1cc(F)cc(C(=O)O)c1 + N → CS(=O)(=O)c1cc(F)cc(C(N)=O)c1 + O: -1.1 | -1.2
- CS(=O)(=O)c1cc(C(N)=O)cc(F)c1Cl + Cl → CS(=O)(=O)c1cc(F)cc(C(N)=O)c1 + ClCl: 23.3 | 22.5
- NC(=O)c1cc(F)cc(S(=O)(=O)CCl)c1 + Cl → CS(=O)(=O)c1cc(F)cc(C(N)=O)c1 + ClCl: 22.9 | 22.1
- CS(=O)(=O)c1cc(C(N)=O)cc(F)c1[N+](=O)[O-] + O → CS(=O)(=O)c1cc(F)cc(C(N)=O)c1 + O[N+](=O)[O-]: 17.9 | 16.3